Bond strengths (calculated, gas phase, 298.15 K, machine-learned potential, ±0.5 kcal/mol)

**C=CC(OC(=O)Cc1ccc(Cl)cc1)C(N)=O**

| bond | radicals formed | bond dissociation enthalpy (kcal/mol) |
| --- | --- | --- |
| N-H | C=CC(OC(=O)Cc1ccc(Cl)cc1)C([NH])=O + hydrogen atom ([H]) | 115.3 |
| C-H | C=CC(OC(=O)Cc1c[c]c(Cl)cc1)C(N)=O + hydrogen atom ([H]) | 114.7 |
| C-H | C=CC(OC(=O)Cc1[c]cc(Cl)cc1)C(N)=O + hydrogen atom ([H]) | 113.6 |
| C-H | [CH]=CC(OC(=O)Cc1ccc(Cl)cc1)C(N)=O + hydrogen atom ([H]) | 112.0 |
| C-H | C=[C]C(OC(=O)Cc1ccc(Cl)cc1)C(N)=O + hydrogen atom ([H]) | 111.5 |
| C-N | C=CC([C]=O)OC(=O)Cc1ccc(Cl)cc1 + amino radical ([NH2]) | 101.8 |
| C-C | [CH2]C(=O)OC(C=C)C(N)=O + Clc1cc[c]cc1 | 101.0 |
| C-O | C=CC([O])C(N)=O + O=[C]Cc1ccc(Cl)cc1 | 99.4 |
| C-Cl | C=CC(OC(=O)Cc1cc[c]cc1)C(N)=O + chlorine atom ([Cl]) | 96.8 |
| C-C | vinyl radical ([CH]=C) + NC(=O)[CH]OC(=O)Cc1ccc(Cl)cc1 | 95.2 |
| C-H | C=CC(OC(=O)[CH]c1ccc(Cl)cc1)C(N)=O + hydrogen atom ([H]) | 85.6 |
| C-H | C=C[C](OC(=O)Cc1ccc(Cl)cc1)C(N)=O + hydrogen atom ([H]) | 82.5 |
| C-C | C=CC(O[C]=O)C(N)=O + [CH2]c1ccc(Cl)cc1 | 81.7 |
| C-O | C=C[CH]C(N)=O + [O]C(=O)Cc1ccc(Cl)cc1 | 72.4 |
| C-C | C=C[CH]OC(=O)Cc1ccc(Cl)cc1 + N[C]=O | 72.0 |

**N#Cc1ccccc1S**

| bond | radicals formed | bond dissociation enthalpy (kcal/mol) |
| --- | --- | --- |
| C-C | [C]#N + Sc1[c]cccc1 | 134.4 |
| C-H | N#Cc1[c]cccc1S + hydrogen atom ([H]) | 114.3 |
| C-H | N#Cc1c[c]ccc1S + hydrogen atom ([H]) | 114.1 |
| C-H | N#Cc1ccc[c]c1S + hydrogen atom ([H]) | 113.9 |
| C-H | N#Cc1cc[c]cc1S + hydrogen atom ([H]) | 113.1 |
| C-S | N#Cc1[c]cccc1 + sulfanyl radical ([SH]) | 90.0 |
| S-H | N#Cc1ccccc1[S] + hydrogen atom ([H]) | 83.6 |

**CN(C)c1ccncc1Br**

| bond | radicals formed | bond dissociation enthalpy (kcal/mol) |
| --- | --- | --- |
| C-H | CN(C)c1[c]cncc1Br + hydrogen atom ([H]) | 112.2 |
| C-H | CN(C)c1ccn[c]c1Br + hydrogen atom ([H]) | 108.3 |
| C-H | CN(C)c1c[c]ncc1Br + hydrogen atom ([H]) | 107.8 |
| C-N | C[N]C + Brc1[c]ccnc1 | 95.3 |
| C-H | [CH2]N(C)c1ccncc1Br + hydrogen atom ([H]) | 92.7 |
| C-Br | CN(C)c1[c]cncc1 + bromine atom ([Br]) | 77.6 |
| C-N | methyl radical ([CH3]) + C[N]c1ccncc1Br | 72.5 |

**O=CN1CC(Cl)CC1=O**

| bond | radicals formed | bond dissociation enthalpy (kcal/mol) |
| --- | --- | --- |
| C-N | formyl radical ([CH]=O) + O=C1CC(Cl)C[N]1 | 100.8 |
| C-H | O=[C]N1CC(Cl)CC1=O + hydrogen atom ([H]) | 97.6 |
| C-H | O=CN1C[C](Cl)CC1=O + hydrogen atom ([H]) | 96.4 |
| C-H | O=CN1CC(Cl)[CH]C1=O + hydrogen atom ([H]) | 95.5 |
| C-H | O=CN1[CH]C(Cl)CC1=O + hydrogen atom ([H]) | 93.3 |
| C-Cl | O=CN1C[CH]CC1=O + chlorine atom ([Cl]) | 81.6 |

**CCC1CCC1C=O**

| bond | radicals formed | bond dissociation enthalpy (kcal/mol) |
| --- | --- | --- |
| C-H | [CH2]CC1CCC1C=O + hydrogen atom ([H]) | 101.8 |
| C-H | CCC1[CH]CC1C=O + hydrogen atom ([H]) | 100.8 |
| C-H | CCC1C[CH]C1C=O + hydrogen atom ([H]) | 100.6 |
| C-H | CC[C]1CCC1C=O + hydrogen atom ([H]) | 98.9 |
| C-H | C[CH]C1CCC1C=O + hydrogen atom ([H]) | 98.2 |
| C-H | CCC1CC[C]1C=O + hydrogen atom ([H]) | 90.6 |
| C-C | ethyl radical ([CH2]C) + O=CC1[CH]CC1 | 90.2 |
| C-C | methyl radical ([CH3]) + [CH2]C1CCC1C=O | 89.3 |
| C-H | CCC1CCC1[C]=O + hydrogen atom ([H]) | 88.8 |
| C-C | CCC1[CH]CC1 + formyl radical ([CH]=O) | 85.1 |

**Nc1ncc(S)cn1**

| bond | radicals formed | bond dissociation enthalpy (kcal/mol) |
| --- | --- | --- |
| C-N | amino radical ([NH2]) + Sc1cn[c]nc1 | 112.4 |
| C-H | Nc1n[c]c(S)cn1 + hydrogen atom ([H]) | 107.4 |
| N-H | [NH]c1ncc(S)cn1 + hydrogen atom ([H]) | 102.1 |
| C-S | Nc1nc[c]cn1 + sulfanyl radical ([SH]) | 90.0 |
| S-H | Nc1ncc([S])cn1 + hydrogen atom ([H]) | 77.4 |

**O=C1CCC(F)CC1Cc1ccccc1**

| bond | radicals formed | bond dissociation enthalpy (kcal/mol) |
| --- | --- | --- |
| C-F | O=C1CC[CH]CC1Cc1ccccc1 + fluorine atom ([F]) | 115.1 |
| C-H | O=C1CCC(F)CC1Cc1cc[c]cc1 + hydrogen atom ([H]) | 113.0 |
| C-H | O=C1CCC(F)CC1Cc1c[c]ccc1 + hydrogen atom ([H]) | 112.6 |
| C-H | O=C1CCC(F)CC1Cc1[c]cccc1 + hydrogen atom ([H]) | 112.4 |
| C-C | [CH2]C1CC(F)CCC1=O + phenyl radical ([c]1ccccc1) | 103.5 |
| C-H | O=C1CCC(F)[CH]C1Cc1ccccc1 + hydrogen atom ([H]) | 100.1 |
| C-H | O=C1C[CH]C(F)CC1Cc1ccccc1 + hydrogen atom ([H]) | 99.8 |
| C-H | O=C1CC[C](F)CC1Cc1ccccc1 + hydrogen atom ([H]) | 99.3 |
| C-H | O=C1[CH]CC(F)CC1Cc1ccccc1 + hydrogen atom ([H]) | 92.0 |
| C-H | O=C1CCC(F)CC1[CH]c1ccccc1 + hydrogen atom ([H]) | 89.9 |
| C-H | O=C1CCC(F)C[C]1Cc1ccccc1 + hydrogen atom ([H]) | 88.1 |
| C-C | O=C1[CH]CC(F)CC1 + benzyl radical ([CH2]c1ccccc1) | 70.2 |

**C#CN(C(=O)O)C(F)F**

| bond | radicals formed | bond dissociation enthalpy (kcal/mol) |
| --- | --- | --- |
| C-H | [C]#CN(C(=O)O)C(F)F + hydrogen atom ([H]) | 126.6 |
| C-N | [C]#C + O=C(O)[N]C(F)F | 123.3 |
| C-F | C#CN([CH]F)C(=O)O + fluorine atom ([F]) | 120.7 |
| O-H | C#CN(C([O])=O)C(F)F + hydrogen atom ([H]) | 111.6 |
| C-O | C#CN([C]=O)C(F)F + hydroxyl radical ([OH]) | 110.2 |
| C-H | C#CN([C](F)F)C(=O)O + hydrogen atom ([H]) | 106.2 |
| C-N | C#C[N]C(=O)O + F[CH]F | 83.8 |
| C-N | C#C[N]C(F)F + O=[C]O | 80.4 |